Calculated reaction enthalpies from bond strengths (gas phase, 298.15 K, bond dissociation enthalpies in kJ/mol, ±2 kJ/mol)

O=C(O)COC(=O)C(O)C(F)(F)F + F → O=C(OCF)C(O)C(F)(F)F + O=CO
Broken: C-C in O=C(O)COC(=O)C(O)C(F)(F)F 377, F-H in F 570
Formed: C-F in O=C(OCF)C(O)C(F)(F)F 480, C-H in O=CO 412
ΔH = 947 - 892 = 55 kJ/mol